Electron affinities of radicals, calculated (isolated molecules, 298.15 K, from a machine-learned potential, ±0.5 kcal/mol)

| radical | anion | electron affinity (kcal/mol) |
| --- | --- | --- |
| [NH]CC1CCC(S)CC1 | [NH-]CC1CCC(S)CC1 | 21.3 |
| NCC1CCC([S])CC1 | NCC1CCC([S-])CC1 | 50.9 |